Calculated electron affinities of radicals (isolated molecules, 298.15 K, ±0.4 kcal/mol)

radical	anion	electron affinity (kcal/mol)
C=CC(=O)[CH]CO	C=CC(=O)[CH-]CO	54.0
C=CC(=O)CC[O]	C=CC(=O)CC[O-]	54.3